# Calculated electron affinities of radicals (gas phase, 298.15 K, machine-learned potential, ±0.019 eV)

| radical | anion | electron affinity (eV) |
| --- | --- | --- |
| N#C[CH]NC(=O)O | N#C[CH-]NC(=O)O | 1.603 |
| N#CC[N]C(=O)O | N#CC[N-]C(=O)O | 3.550 |
| N#CCNC([O])=O | N#CCNC(=O)[O-] | 3.969 |
| N#C[N]C(=O)O | N#C[N-]C(=O)O | 4.049 |
| N#CNC([O])=O | N#CNC(=O)[O-] | 4.480 |
| N#CN(C([O])=O)c1ccc(Cl)cc1 | N#CN(C(=O)[O-])c1ccc(Cl)cc1 | 4.777 |